**Conformers (computed, isolated molecules, atoms numbered as in the SMILES, hydrogens last, from a machine-learned potential, ±0.1 kcal/mol)**

C#C[C@H](O)CC(=O)COc1ccccc1

| conformer | shape | ΔE (kcal/mol) |
| --- | --- | --- |
| 1 | C2-C3-O4-H18 172°; C2-C3-C5-C6 -178°; C3-C5-C6-O7 -2°; C5-C6-C8-O9 -26°; C6-C8-O9-C10 -73°; hydrogen bond O4-H···O7 2.13 Å | 0.00 |
| 2 | C2-C3-O4-H18 50°; C2-C3-C5-C6 -56°; C3-C5-C6-O7 126°; C5-C6-C8-O9 -31°; C6-C8-O9-C10 -71° | 2.34 |
| 3 | C2-C3-O4-H18 -67°; C2-C3-C5-C6 62°; C3-C5-C6-O7 30°; C5-C6-C8-O9 -172°; C6-C8-O9-C10 -179°; hydrogen bond O4-H···O7 2.03 Å | 2.48 |

C1CCC(O[C@H]2CN[C@H]3SCNC[C@@H]3C2)CC1

| conformer | shape | ΔE (kcal/mol) |
| --- | --- | --- |
| 1 | C3-C4-O5-C6 -57°; C4-O5-C6-C7 180° | 0.00 |
| 2 | C3-C4-O5-C6 -72°; C4-O5-C6-C7 161° | 0.44 |
| 3 | C3-C4-O5-C6 -162°; C4-O5-C6-C7 85° | 0.79 |
| 4 | C3-C4-O5-C6 -165°; C4-O5-C6-C7 137° | 1.13 |
| 5 | C3-C4-O5-C6 69°; C4-O5-C6-C7 130° | 1.43 |

C1CCC(O[C@H]2CN[C@@H]3SCNC[C@@H]3C2)CC1

| conformer | shape | ΔE (kcal/mol) |
| --- | --- | --- |
| 1 | C3-C4-O5-C6 84°; C4-O5-C6-C7 85°; O5 on C4 equatorial; O5 on C6 equatorial; S10 on C9 equatorial; C13 on C14 axial; N8 on C9 axial; C15 on C14 equatorial | 0.00 |
| 2 | C3-C4-O5-C6 118°; C4-O5-C6-C7 165°; O5 on C4 equatorial; O5 on C6 equatorial; S10 on C9 equatorial; C13 on C14 axial; N8 on C9 axial; C15 on C14 equatorial | 0.77 |
| 3 | C3-C4-O5-C6 83°; C4-O5-C6-C7 87°; O5 on C4 equatorial; O5 on C6 axial; S10 on C9 axial; C13 on C14 equatorial; N8 on C9 equatorial; C15 on C14 axial | 1.40 |
| 4 | C3-C4-O5-C6 -62°; C4-O5-C6-C7 117°; O5 on C4 equatorial; O5 on C6 equatorial; S10 on C9 equatorial; C13 on C14 axial; N8 on C9 axial; C15 on C14 equatorial | 1.80 |
| 5 | C3-C4-O5-C6 83°; C4-O5-C6-C7 83°; O5 on C4 equatorial; O5 on C6 equatorial; S10 on C9 equatorial; C13 on C14 axial; N8 on C9 axial; C15 on C14 equatorial | 3.58 |

N[C@](O)(CB(O)O)c1ccc(C(F)(F)F)cc1

| conformer | shape | ΔE (kcal/mol) |
| --- | --- | --- |
| 1 | H18-N1-C2-O3 -66°; N1-C2-O3-H20 63°; N1-C2-C4-B5 63°; C2-C4-B5-O6 30°; C4-B5-O6-H23 3°; hydrogen bond O6-H···O3 1.93 Å | 0.00 |
| 2 | H18-N1-C2-O3 -57°; N1-C2-O3-H20 -165°; N1-C2-C4-B5 73°; C2-C4-B5-O6 -68°; C4-B5-O6-H23 177°; hydrogen bond N1-H···O6 2.26 Å | 6.33 |
| 3 | H18-N1-C2-O3 58°; N1-C2-O3-H20 -170°; N1-C2-C4-B5 178°; C2-C4-B5-O6 -90°; C4-B5-O6-H23 -8° | 6.53 |
| 4 | H18-N1-C2-O3 54°; N1-C2-O3-H20 54°; N1-C2-C4-B5 -67°; C2-C4-B5-O6 -145°; C4-B5-O6-H23 -178°; hydrogen bond N1-H···O7 2.22 Å | 6.68 |
| 5 | H18-N1-C2-O3 -174°; N1-C2-O3-H20 -171°; N1-C2-C4-B5 -179°; C2-C4-B5-O6 -36°; C4-B5-O6-H23 178°; hydrogen bond O3-H···O6 2.04 Å | 7.94 |

CON1CC[C@H](CO)C1

| conformer | shape | ΔE (kcal/mol) |
| --- | --- | --- |
| 1 | C1-O2-N3-C4 -126°; C5-C6-C7-O8 -53°; C6-C7-O8-H20 -28°; hydrogen bond O8-H···O2 1.90 Å | 0.00 |
| 2 | C1-O2-N3-C4 121°; C5-C6-C7-O8 -53°; C6-C7-O8-H20 -31° | 0.24 |
| 3 | C1-O2-N3-C4 -127°; C5-C6-C7-O8 178°; C6-C7-O8-H20 174° | 1.71 |
| 4 | C1-O2-N3-C4 122°; C5-C6-C7-O8 -56°; C6-C7-O8-H20 177° | 1.84 |
| 5 | C1-O2-N3-C4 125°; C5-C6-C7-O8 176°; C6-C7-O8-H20 175° | 2.05 |